Computed reaction thermochemistry (isolated molecules, 298.15 K, machine-learned potential, ±3 kJ/mol)

| reaction | type | ΔH (kJ/mol) | Gibbs energy of reaction (kJ/mol) | log10 K |
| --- | --- | --- | --- | --- |
| Cc1cc(C#N)no1 + ClCl = Cc1onc(C#N)c1Cl + Cl | chlorination of the aromatic ring | -99 | -98 | 17.2 |